Geometry (calculated, isolated molecules, Å, at the energy minimum):

FC(F)(F)[C@H](Br)c1ccccc1, C8H6BrF3:

Rotational constants (GHz): 0.984, 0.518, 0.412

18
FC(F)(F)[C@H](Br)c1ccccc1
C 0.308 -1.297 0.557
C 0.786 0.782 -0.560
H 2.388 0.733 -1.976
C 2.079 -1.188 -1.068
H -0.277 -1.866 1.268
F -1.994 1.944 -0.694
H -1.483 -0.012 1.867
F -3.313 1.501 0.948
C 0.028 0.051 0.355
H 2.874 -1.667 -1.621
H 1.540 -2.964 0.011
C -1.104 0.675 1.116
C 1.330 -1.917 -0.153
C 1.805 0.162 -1.269
F -2.714 -0.065 -0.400
C -2.290 1.035 0.232
Br -0.547 2.260 2.094
H 0.585 1.833 -0.706

FC(F)(F)[C@H](c1ccccc1)C1CCC1, C12H13F3:

Rotational constants (GHz): 0.807, 0.488, 0.367

28
FC(F)(F)[C@H](c1ccccc1)C1CCC1
H -2.462 3.991 -0.936
H -0.688 -3.738 1.688
F 2.717 0.785 0.099
C -1.046 1.015 -1.721
C -1.880 2.124 -1.820
H -0.854 3.800 0.935
C -0.080 1.911 0.286
C -0.209 -2.769 1.799
H 1.033 -3.033 0.018
H 0.619 1.841 1.107
C 2.186 -0.021 -0.831
H -1.516 -0.905 1.698
C -1.815 3.129 -0.863
C 1.059 -2.491 0.963
F 2.356 0.577 -2.015
C -0.867 -1.552 1.112
F 2.929 -1.137 -0.846
C 0.550 -1.044 0.773
C -0.139 0.896 -0.670
H 2.032 -2.633 1.426
H 0.919 -0.412 1.583
H -1.391 -1.851 0.203
C -0.911 3.020 0.188
C 0.729 -0.337 -0.563
H 0.442 -1.028 -1.359
H -2.578 2.201 -2.641
H -0.035 -2.575 2.857
H -1.099 0.235 -2.469

FC(F)(F)Cc1ccccc1, C8H7F3:

Rotational constants (GHz): 2.620, 0.659, 0.601

18
FC(F)(F)Cc1ccccc1
H -2.550 -1.579 1.268
H -1.700 0.733 1.125
C 1.451 1.944 0.684
C -0.140 0.251 -0.266
C -0.012 -2.072 -0.919
H 0.834 1.854 -1.319
H -1.471 -3.380 -0.041
F 2.513 1.144 0.543
C -1.227 -0.052 0.551
C -1.097 -2.368 -0.102
H 1.308 -0.540 -1.636
C -1.704 -1.355 0.633
F 1.891 3.206 0.575
H 0.462 -2.853 -1.496
H -0.407 2.385 -0.185
C 0.386 1.658 -0.346
C 0.463 -0.768 -1.000
F 0.999 1.791 1.933

FC(F)(F)c1ccc([C@H]([SiH3])c2ccccc2)cc1, C14H13F3Si:

Rotational constants (GHz): 0.794, 0.172, 0.158

31
FC(F)(F)c1ccc([C@H]([SiH3])c2ccccc2)cc1
H 2.647 -2.233 -3.886
C 0.950 1.041 1.417
C 1.127 -3.175 -2.695
H -0.772 -1.592 -0.379
C -1.318 0.705 0.718
C 1.893 -2.096 -3.124
H -2.054 0.550 -0.060
H -0.839 3.086 -1.747
F -1.603 2.358 4.775
Si -0.581 1.723 -2.253
H 2.295 -0.002 -2.908
C -0.808 0.970 3.052
C 0.540 1.109 2.741
C 1.695 -0.838 -2.570
H 1.263 1.264 3.529
H -2.786 0.659 2.284
H 0.118 1.795 -3.550
H 1.281 -4.156 -3.122
C 0.519 0.772 -1.041
H -1.863 1.015 -2.436
C -0.029 -1.721 -1.154
H 2.001 1.141 1.179
C 0.732 -0.631 -1.578
C -1.739 0.768 2.041
C 0.168 -2.982 -1.709
F -0.318 0.730 5.341
F -2.345 0.341 4.718
C -1.267 1.095 4.473
C 0.032 0.840 0.385
H 1.488 1.279 -1.079
H -0.428 -3.815 -1.363